A distorted molecule: calculated forces (eV/Å, ±0.009) and positions (Å); atoms in the order of the SMILES, hydrogens last

CS(=O)(=O)[C@H]1C(=O)OC[C@H]1S(C)(=O)=O:

Energy above the relaxed shape: 2.533 eV

atom,Fx (eV/Å),Fy (eV/Å),Fz (eV/Å),x (Å),y (Å),z (Å)
C1,-1.737,-0.258,1.235,2.683,-0.467,0.379
S2,-6.638,-0.231,8.170,1.792,0.858,-0.380
O3,3.788,2.505,-4.917,2.522,1.396,-1.379
O4,1.908,-2.641,-3.047,1.224,1.786,0.718
C5,1.080,0.499,-2.968,0.256,0.192,-1.115
C6,5.232,2.006,0.371,0.296,-1.288,-1.727
O7,-3.315,0.880,0.753,1.359,-1.849,-2.057
O8,-2.572,-1.692,-0.630,-0.914,-1.643,-1.837
C9,0.390,-1.392,-1.758,-1.882,-0.606,-1.417
C10,-0.847,3.131,1.628,-1.100,0.259,-0.512
S11,-13.743,3.154,-1.116,-1.138,-0.320,1.200
C12,1.991,3.008,-3.975,-1.165,0.988,2.346
O13,3.353,1.761,-0.171,-2.537,-0.926,1.295
O14,9.278,-6.791,1.690,-0.135,-1.151,1.372
H15,0.869,-0.004,0.059,3.469,0.094,0.844
H16,0.787,0.864,-1.661,2.080,-0.985,1.212
H17,0.421,-0.362,0.048,2.944,-1.106,-0.448
H18,0.407,-1.164,1.455,0.180,0.875,-2.066
H19,-0.577,-0.453,0.925,-2.712,-1.128,-1.024
H20,0.495,0.426,0.420,-2.240,-0.160,-2.358
H21,1.019,-1.107,-0.169,-1.608,1.282,-0.472
H22,0.333,-0.107,0.212,-2.009,1.630,2.065
H23,-1.520,-0.453,0.438,-0.161,1.515,2.190
H24,-0.403,-1.577,3.006,-1.263,0.632,3.281